Vibrations (calculated, gas phase, harmonic)

CC[C@]12CCN[C@H]1OCC2, C8H15NO

Harmonic vibrations (cm^-1): 92, 123, 184, 209, 221, 236, 333, 357, 399, 483, 554, 597, 627, 681, 792, 799, 850, 884, 899, 925, 957, 966, 974, 984, 1040, 1051, 1064, 1070, 1089, 1133, 1163, 1190, 1194, 1232, 1252, 1257, 1268, 1296, 1321, 1332, 1346, 1363, 1379, 1392, 1405, 1418, 1456, 1488, 1491, 1503, 1509, 1514, 1528, 1542, 2999, 3007, 3025, 3037, 3044, 3058, 3067, 3083, 3094, 3101, 3107, 3110, 3113, 3116, 3551
Zero-point energy: 598 kJ/mol
Entropy at 298.15 K (vibrations below 60 cm^-1 counted as 60): 389.1 J/(mol K)
Rotational constants (GHz): 1.947, 1.273, 1.020

CC[C@]12CCNCCC[C@H]1[C@H](OC(=O)c1cnccn1)CS2, C16H23N3O2S

Harmonic vibrations (cm^-1): 19, 26, 42, 49, 79, 110, 126, 144, 156, 185, 194, 201, 206, 231, 256, 260, 286, 315, 335, 342, 376, 390, 401, 416, 437, 452, 461, 472, 496, 548, 562, 599, 623, 640, 730, 739, 746, 772, 785, 790, 792, 842, 854, 871, 878, 883, 893, 925, 942, 969, 980, 1001, 1002, 1007, 1020, 1034, 1037, 1059, 1070, 1087, 1095, 1108, 1131, 1144, 1166, 1170, 1187, 1195, 1199, 1203, 1210, 1237, 1250, 1265, 1284, 1293, 1308, 1318, 1324, 1341, 1347, 1360, 1362, 1383, 1387, 1399, 1403, 1411, 1415, 1417, 1426, 1443, 1474, 1486, 1490, 1490, 1495, 1500, 1502, 1505, 1512, 1513, 1515, 1582, 1622, 1769, 2938, 2986, 3006, 3023, 3028, 3032, 3041, 3042, 3054, 3060, 3068, 3069, 3075, 3083, 3095, 3115, 3119, 3135, 3149, 3179, 3196, 3211, 3566
Zero-point energy: 1005 kJ/mol
Entropy at 298.15 K (vibrations below 60 cm^-1 counted as 60): 608.5 J/(mol K)
Rotational constants (GHz): 0.504, 0.143, 0.141

CC[C@]12CCNCCC[C@H]1[C@@H](OC(=O)c1cnccn1)CS2, C16H23N3O2S

Harmonic vibrations (cm^-1): 23, 30, 44, 52, 82, 115, 128, 141, 150, 163, 180, 198, 222, 231, 263, 267, 278, 321, 326, 362, 386, 390, 406, 412, 438, 443, 466, 492, 496, 537, 585, 620, 632, 646, 730, 739, 749, 775, 787, 792, 809, 839, 862, 874, 884, 888, 906, 922, 938, 967, 973, 979, 1001, 1023, 1032, 1034, 1038, 1040, 1071, 1076, 1078, 1110, 1123, 1149, 1165, 1170, 1178, 1189, 1196, 1201, 1212, 1232, 1243, 1266, 1276, 1290, 1296, 1314, 1319, 1325, 1341, 1350, 1367, 1374, 1384, 1392, 1405, 1408, 1410, 1416, 1424, 1443, 1477, 1481, 1486, 1491, 1499, 1505, 1506, 1510, 1515, 1516, 1523, 1582, 1622, 1772, 2946, 2987, 3021, 3032, 3040, 3041, 3053, 3060, 3066, 3069, 3073, 3075, 3082, 3092, 3107, 3113, 3116, 3119, 3141, 3180, 3196, 3211, 3560
Zero-point energy: 1006 kJ/mol
Entropy at 298.15 K (vibrations below 60 cm^-1 counted as 60): 609.0 J/(mol K)
Rotational constants (GHz): 0.505, 0.140, 0.120

CC[C@]12CCNCCC[C@@H]1[C@H](OC(=O)c1cnccn1)CS2, C16H23N3O2S

Harmonic vibrations (cm^-1): 26, 26, 38, 59, 88, 90, 125, 142, 156, 168, 185, 193, 211, 246, 254, 255, 293, 305, 322, 338, 370, 388, 392, 404, 445, 446, 470, 483, 500, 543, 590, 621, 625, 672, 698, 739, 745, 750, 771, 789, 822, 837, 861, 872, 882, 883, 886, 906, 935, 957, 979, 985, 1001, 1018, 1030, 1034, 1039, 1046, 1054, 1070, 1079, 1092, 1117, 1148, 1168, 1174, 1188, 1194, 1195, 1200, 1203, 1227, 1253, 1269, 1294, 1298, 1305, 1317, 1319, 1320, 1337, 1346, 1375, 1381, 1383, 1393, 1396, 1408, 1412, 1414, 1417, 1444, 1476, 1480, 1485, 1487, 1498, 1505, 1505, 1511, 1513, 1516, 1521, 1581, 1623, 1771, 2946, 3014, 3022, 3036, 3040, 3046, 3048, 3060, 3061, 3064, 3065, 3081, 3085, 3086, 3097, 3107, 3113, 3121, 3136, 3179, 3195, 3210, 3563
Zero-point energy: 1005 kJ/mol
Entropy at 298.15 K (vibrations below 60 cm^-1 counted as 60): 610.7 J/(mol K)
Rotational constants (GHz): 0.481, 0.152, 0.149

CC[C@]12CCNCCC[C@@H]1[C@@H](OC(=O)c1cnccn1)CS2, C16H23N3O2S

Harmonic vibrations (cm^-1): 20, 29, 35, 51, 75, 106, 118, 132, 158, 160, 171, 199, 213, 222, 261, 271, 281, 316, 323, 339, 362, 392, 392, 412, 439, 452, 466, 489, 497, 538, 547, 617, 626, 662, 677, 739, 746, 769, 785, 788, 799, 826, 864, 881, 884, 888, 899, 906, 930, 980, 998, 1002, 1012, 1016, 1024, 1034, 1040, 1060, 1071, 1076, 1088, 1114, 1126, 1144, 1155, 1168, 1182, 1195, 1196, 1200, 1205, 1231, 1249, 1258, 1285, 1294, 1306, 1312, 1319, 1325, 1341, 1344, 1368, 1371, 1385, 1389, 1394, 1403, 1408, 1414, 1418, 1443, 1477, 1484, 1490, 1496, 1499, 1501, 1505, 1508, 1515, 1520, 1521, 1582, 1622, 1772, 2947, 3004, 3020, 3031, 3037, 3040, 3043, 3060, 3061, 3063, 3065, 3080, 3083, 3089, 3092, 3114, 3124, 3129, 3140, 3180, 3196, 3212, 3566
Zero-point energy: 1005 kJ/mol
Entropy at 298.15 K (vibrations below 60 cm^-1 counted as 60): 613.7 J/(mol K)
Rotational constants (GHz): 0.521, 0.139, 0.119

CC[C@]12CCO[C@H]1[C@H](N)C[C@@H]2C, C10H19NO

Harmonic vibrations (cm^-1): 62, 91, 145, 165, 206, 210, 236, 249, 278, 298, 315, 337, 409, 455, 462, 512, 526, 554, 595, 645, 767, 803, 872, 888, 899, 911, 945, 954, 976, 982, 986, 1019, 1039, 1066, 1087, 1096, 1114, 1131, 1161, 1172, 1182, 1202, 1226, 1247, 1248, 1264, 1285, 1299, 1325, 1329, 1348, 1365, 1378, 1381, 1392, 1399, 1413, 1420, 1427, 1488, 1491, 1503, 1505, 1509, 1513, 1518, 1526, 1658, 2966, 2993, 2999, 3022, 3032, 3034, 3046, 3061, 3065, 3080, 3086, 3103, 3109, 3114, 3117, 3120, 3126, 3490, 3573
Zero-point energy: 745 kJ/mol
Entropy at 298.15 K (vibrations below 60 cm^-1 counted as 60): 443.9 J/(mol K)
Rotational constants (GHz): 1.039, 0.919, 0.739